Computed positions (Å) and forces (meV/Å, ±9), a distorted molecule. Atoms in the order of the SMILES, hydrogens last

C[Si](C)(C)/C=C\[C@@H]1C[C@H]1c1cccs1:

Energy above the relaxed shape: 9259 meV

{"atoms": ["C", "Si", "C", "C", "C", "C", "C", "C", "C", "C", "C", "C", "C", "S", "H", "H", "H", "H", "H", "H", "H", "H", "H", "H", "H", "H", "H", "H", "H", "H", "H", "H"],
 "positions": [[1.266, 2.66, -0.119], [1.25, 1.42, -1.638], [2.347, 1.891, -3.13], [-0.354, 1.185, -2.001], [2.22, -0.206, -1.092], [1.736, -1.086, -0.006], [0.63, -0.753, 0.89], [0.751, -1.348, 2.317], [-0.154, -1.799, 1.33], [-1.733, -1.91, 1.438], [-2.428, -1.542, 2.485], [-3.736, -1.573, 2.369], [-3.982, -1.759, 1.034], [-2.701, -1.903, 0.01], [0.893, 3.725, -0.625], [0.817, 2.395, 0.591], [2.441, 2.917, 0.014], [3.279, 2.164, -2.811], [1.756, 2.938, -3.383], [2.247, 1.537, -3.908], [-0.876, 2.053, -2.426], [-0.496, 0.322, -2.873], [-0.964, 0.653, -1.223], [2.944, -0.59, -1.599], [2.374, -1.885, 0.193], [0.16, 0.281, 0.685], [0.362, -0.583, 3.104], [1.767, -1.713, 2.542], [0.265, -2.934, 0.97], [-2.034, -1.662, 3.573], [-4.645, -1.191, 3.036], [-5.228, -1.611, 0.527]],
 "forces": [[9210.0, 6626.0, -13863.0], [7110.0, -589.0, 2225.0], [-3559.0, 9564.0, 13082.0], [-6697.0, -4016.0, -3552.0], [-7701.0, 311.0, 6476.0], [1505.0, 4964.0, -4230.0], [1577.0, 4009.0, -1801.0], [922.0, 4271.0, 3239.0], [-4176.0, -9240.0, -925.0], [5650.0, 1352.0, -2725.0], [3933.0, -1179.0, 7310.0], [-7309.0, 1601.0, -1069.0], [-7838.0, 1123.0, -1739.0], [1106.0, -674.0, 86.0], [488.0, -2619.0, 1593.0], [-6417.0, -3591.0, 10596.0], [-2744.0, -757.0, 357.0], [2456.0, 505.0, 458.0], [1596.0, -1657.0, 612.0], [-1283.0, -7369.0, -13442.0], [-30.0, -171.0, 435.0], [617.0, 2126.0, 1763.0], [439.0, 1038.0, -337.0], [4646.0, -2090.0, -3176.0], [554.0, -1685.0, 548.0], [741.0, -1828.0, 807.0], [684.0, -1589.0, -1323.0], [-1034.0, -402.0, -141.0], [-1271.0, 3059.0, 415.0], [75.0, 839.0, -2064.0], [2557.0, -1260.0, -1137.0], [4197.0, -674.0, 1521.0]]}